Enthalpies of isomers of C3H7BClNO2 (calculated, gas phase, 298.15 K, machine-learned potential, ±0.8 kJ/mol)

isomer: relative enthalpy (kJ/mol)
- OB(O)[C@H]1C[N@]1CCl: 0
- OB(O)[C@H]1C[N@@]1CCl: 8